Proton affinities (computed, gas phase, 298.15 K, machine-learned potential, ±0.5 kcal/mol)

NCN1CCN(C(=O)O)CC1

ion formed,atom,proton affinity (kcal/mol)
NC[NH+]1CCN(C(=O)O)CC1,N,228.0
[NH3+]CN1CCN(C(=O)O)CC1,N,216.9
NCN1CCN(C(O)=[OH+])CC1,O,209.7

FN1CCN(Br)CC1

ion formed,atom,proton affinity (kcal/mol)
FN1CC[NH+](Br)CC1,N,208.6
F[NH+]1CCN(Br)CC1,N,203.9

COC(=O)C=CCC=O

ion formed,atom,proton affinity (kcal/mol)
COC(=[OH+])C=CCC=O,O,201.8
C[OH+]C(=O)C=CCC=O,O,180.3

CN(C=C[N+](=O)[O-])CC(=O)O

ion formed,atom,proton affinity (kcal/mol)
C[NH+](C=C[N+](=O)[O-])CC(=O)O,N,204.0

COCOC(=O)NCCO

ion formed,atom,proton affinity (kcal/mol)
COCOC(=[OH+])NCCO,O,216.5

C#CCC1CN1C=O

ion formed,atom,proton affinity (kcal/mol)
C#CCC1CN1C=[OH+],O,208.2